Proton affinity by substituent, calculated (gas phase, 298.15 K, machine-learned potential, ±2 kJ/mol)

| substituent | molecule | product | proton affinity (kJ/mol) |
| --- | --- | --- | --- |
| nitro | O=[N+]([O-])c1ccc2nc[nH]c2c1 | O=[N+]([O-])c1ccc2[nH+]c[nH]c2c1 | 907 |
| formyl | O=Cc1ccc2nc[nH]c2c1 | O=Cc1ccc2[nH+]c[nH]c2c1 | 927 |
| carboxy | O=C(O)c1ccc2nc[nH]c2c1 | O=C(O)c1ccc2[nH+]c[nH]c2c1 | 934 |
| vinyl | C=Cc1ccc2nc[nH]c2c1 | C=Cc1ccc2[nH+]c[nH]c2c1 | 955 |
| hydroxy | Oc1ccc2nc[nH]c2c1 | Oc1ccc2[nH+]c[nH]c2c1 | 956 |
| ethyl | CCc1ccc2nc[nH]c2c1 | CCc1ccc2[nH+]c[nH]c2c1 | 963 |
| methoxy | COc1ccc2nc[nH]c2c1 | COc1ccc2[nH+]c[nH]c2c1 | 965 |
| aminomethyl | NCc1ccc2nc[nH]c2c1 | NCc1ccc2[nH+]c[nH]c2c1 | 968 |